# Electron affinities of radicals (calculated, isolated molecules, 298.15 K, ±0.03 eV)

radical: anion; electron affinity (eV)
- c1c2c(cc3c1=N[N]N=3)SCCC2: c1c2c(cc3n[n-]nc13)SCCC2; 3.337
- C1=C[N]C(NC2NC3OCOCC3CS2)=C1: c1c[n-]c(NC2NC3OCOCC3CS2)c1; 1.842
- c1c[nH]c(NC2[N]C3OCOCC3CS2)c1: c1c[nH]c(NC2[N-]C3OCOCC3CS2)c1; 2.505
- C1=C[N]C(NCc2ccncc2)=C1: c1c[n-]c(NCc2ccncc2)c1; 1.838
- c1c[nH]c([N]Cc2ccncc2)c1: c1c[nH]c([N-]Cc2ccncc2)c1; 1.517
- c1cc(CC2CCCCC3=C([N]N=N3)S2)cs1: c1cc(CC2CCCCc3nn[n-]c3S2)cs1; 3.355